Calculated positions (Å), a relaxed molecule. Atoms in no particular order

Positions:
C1 -2.02 -1.28 1.03
F2 2.03 -0.59 -1.59
H3 -2.26 -1.70 2.01
H4 -1.68 -2.07 0.36
H5 -1.40 0.84 -0.73
H6 2.87 1.09 -0.87
C7 2.05 0.42 -0.64
Br8 0.83 2.72 0.42
H9 -0.41 -0.62 -1.01
H10 -2.88 -0.75 0.63
S11 -0.67 -0.13 1.30
C12 0.73 1.16 -0.75
H13 2.17 -0.03 0.34
H14 0.64 1.57 -1.75
C15 -0.49 0.31 -0.45
O16 0.51 -0.94 1.68

Bonds of each atom but hydrogen, with their lengths:
C1: H3 1.09, H4 1.09, H10 1.09, S11 1.79
F2: C7 1.39
C7: F2 1.39, H6 1.08, C12 1.52, H13 1.09
Br8: C12 1.95
S11: C1 1.79, C15 1.81, O16 1.48
C12: C7 1.52, Br8 1.95, H14 1.08, C15 1.52
C15: H5 1.09, H9 1.09, S11 1.81, C12 1.52
O16: S11 1.48

Double bond: S11=O16

C12 [C@@H]: H14, Br8, C7 clockwise seen from C15

SMILES: C[S@@](=O)C[C@@H](Br)CF

Atoms in the order of the SMILES: C1, S11, O16, C15, C12, Br8, C7, F2